Geometry (computed, gas phase, Å, at the energy minimum)

26
C7H14BNO3
H 2.807 -0.287 1.376
C -2.281 -1.136 0.771
H 3.274 1.653 2.357
H 1.954 2.773 1.964
C -1.639 -1.476 -0.616
O -0.292 0.552 -1.330
H -1.496 -2.541 -0.798
H 3.536 3.005 1.236
H -2.719 -0.208 -2.153
H 2.218 -0.269 -1.498
H -1.625 -0.783 1.567
C -2.884 -0.827 -1.274
C 2.135 -0.811 -0.557
O 0.852 -1.353 -0.382
B -0.291 -0.698 -0.811
H 2.829 -1.647 -0.555
C 2.394 1.442 0.380
C 2.825 2.254 1.570
N 2.519 0.096 0.494
H -3.649 -1.572 -1.493
C -3.172 -0.100 0.056
O 1.957 1.974 -0.633
H -2.864 -1.976 1.148
H -2.713 0.886 0.063
H 0.532 1.063 -1.265
H -4.208 -0.017 0.380
SMILES: CC(=O)NCOB(O)C1CCC1

31
C11H10BN5O3S
C 3.057 -1.992 -0.928
O 1.441 0.367 -2.076
N -3.584 0.752 3.777
H -2.032 3.305 0.127
C 3.875 -2.779 -0.127
C 1.602 -1.760 0.934
C -1.692 -0.100 2.575
H -2.106 1.114 -0.197
C -1.405 3.515 -0.735
C 1.873 -1.468 -0.416
H -0.466 3.958 -0.411
N -2.467 0.690 1.846
H 4.788 -3.202 -0.526
C 2.499 -2.549 1.665
O -0.379 2.331 -2.538
C 0.452 -1.221 1.582
N -3.517 1.145 2.563
B 0.902 -0.583 -1.293
H 0.821 1.016 -2.463
H -1.205 0.099 -2.818
H -1.904 4.233 -1.382
S -2.300 -0.257 4.155
N -1.667 1.135 -1.110
N 3.612 -3.064 1.153
H -2.346 -0.712 -1.717
C -1.444 -0.112 -1.778
C -0.525 -0.713 2.086
H 2.298 -2.765 2.707
C -1.097 2.285 -1.541
O -0.425 -0.878 -1.161
H 3.341 -1.788 -1.951
SMILES: CC(=O)NCOB(O)c1ccncc1C#Cc1nnns1

28
C7H8BN7O5
O -0.299 1.646 0.987
O 0.263 2.219 -1.241
H -4.224 2.733 -0.649
N 2.104 -1.689 -1.270
O 2.260 -6.124 3.622
N 1.706 -3.324 1.686
H -4.633 2.977 -2.363
N 1.034 -0.938 0.572
C 0.974 -0.042 -0.368
C -0.347 3.508 -1.063
N 2.957 -6.576 2.518
O -2.278 3.757 -3.035
C -4.087 3.377 -1.515
H -0.182 0.928 1.617
C -2.638 3.526 -1.900
N 1.742 -4.893 3.413
H 3.319 -5.705 0.667
H -2.083 3.152 0.051
N -1.751 3.430 -0.855
N 2.119 -3.174 0.511
O 1.594 -0.427 -1.498
H -4.490 4.362 -1.280
C 2.865 -5.627 1.637
B 0.271 1.362 -0.212
C 2.101 -4.567 2.200
H -0.167 4.054 -1.981
H 0.124 3.995 -0.213
C 1.743 -1.938 -0.037
SMILES: CC(=O)NCOB(O)c1nc(/N=N/c2cnon2)no1

28
C9H12BrNO5
C -1.182 1.866 1.738
H -0.125 2.215 3.540
H 2.723 -2.793 -2.540
O -1.656 0.757 1.920
H -1.586 -0.996 1.151
H -2.229 1.062 -0.526
Br 0.821 -4.064 -0.761
O 4.073 -1.439 -1.905
C -0.793 2.763 2.881
N -0.997 2.375 0.487
H 0.365 -1.992 -2.716
H 0.492 -0.716 0.982
H 0.533 -2.397 1.534
C 0.744 -2.153 -0.564
C 0.152 -1.727 0.760
C -0.514 -0.260 -1.818
O -1.253 -1.778 0.692
H -1.691 3.007 3.444
C 2.959 -1.903 -1.935
H -0.313 3.683 2.557
H -0.496 3.238 0.385
O -1.441 -0.167 -2.579
C 0.443 -1.394 -1.820
C -1.302 1.609 -0.671
H 2.068 -0.404 -0.647
H -1.380 2.258 -1.538
C 1.826 -1.312 -1.182
O -0.241 0.660 -0.871
SMILES: CC(=O)NCOC(=O)[C@H]1[C@H](C=O)[C@@]1(Br)CO

28
C9H12BrNO5
H 2.514 0.258 -3.094
H -1.412 2.198 3.923
C -1.141 -1.684 1.617
C 0.587 -1.435 0.056
H -0.089 1.069 4.309
C -0.674 1.519 3.509
C -1.376 0.484 2.672
H 2.843 1.359 -1.746
H 1.888 -1.510 -1.633
H -2.223 -1.680 1.570
O -2.450 0.674 2.140
C 2.084 1.037 -2.464
C 0.917 0.444 -1.717
H -1.890 0.012 -1.427
O 1.389 -1.782 0.890
O -0.731 -1.385 0.258
H 0.333 -0.823 -3.404
H 1.351 2.796 -2.792
O -2.146 -1.192 -3.019
C 0.032 -0.548 -2.402
O 1.706 2.080 -3.327
C 0.993 -0.998 -1.307
H 0.000 2.086 2.867
C -1.457 -0.574 -2.245
H 0.256 -0.760 2.846
N -0.701 -0.707 2.542
Br 0.141 1.721 -0.506
H -0.744 -2.658 1.884
SMILES: CC(=O)NCOC(=O)[C@H]1[C@@H](C=O)[C@]1(Br)CO